Conformers, computed (isolated molecules, atoms numbered as in the SMILES, hydrogens last, machine-learned potential, ±0.4 kJ/mol)

**C=C[C@@H]1C(=O)NC(=O)[C@@H]1S**

{"conformer": "1", "shape": "C1-C2-C3-C4 -124°; C7-C9-S10-H17 49°", "relative_energy_kj_per_mol": 0.00}
{"conformer": "2", "shape": "C1-C2-C3-C4 6°; C7-C9-S10-H17 55°", "relative_energy_kj_per_mol": 1.97}
{"conformer": "3", "shape": "C1-C2-C3-C4 -129°; C7-C9-S10-H17 -171°", "relative_energy_kj_per_mol": 6.30}
{"conformer": "4", "shape": "C1-C2-C3-C4 -1°; C7-C9-S10-H17 -58°", "relative_energy_kj_per_mol": 6.99}
{"conformer": "5", "shape": "C1-C2-C3-C4 -3°; C7-C9-S10-H17 -74°", "relative_energy_kj_per_mol": 8.61}

**C=C[C@@H]1C(=O)NC(=O)[C@@H]1S(C)(=O)=O**

{"conformer": "1", "shape": "C1-C2-C3-C4 -117°; C7-C9-S10-C11 60°", "relative_energy_kj_per_mol": 0.00}
{"conformer": "2", "shape": "C1-C2-C3-C4 7°; C7-C9-S10-C11 61°", "relative_energy_kj_per_mol": 5.00}
{"conformer": "3", "shape": "C1-C2-C3-C4 2°; C7-C9-S10-C11 -43°", "relative_energy_kj_per_mol": 11.02}
{"conformer": "4", "shape": "C1-C2-C3-C4 -124°; C7-C9-S10-C11 167°", "relative_energy_kj_per_mol": 13.79}
{"conformer": "5", "shape": "C1-C2-C3-C4 -133°; C7-C9-S10-C11 -46°", "relative_energy_kj_per_mol": 16.45}

**C=C[C@@H]1C(=O)NC(=O)[C@H]1S(C)(=O)=O**

{"conformer": "1", "shape": "C1-C2-C3-C4 151°; C7-C9-S10-C11 -64°", "relative_energy_kj_per_mol": 0.00}
{"conformer": "2", "shape": "C1-C2-C3-C4 -2°; C7-C9-S10-C11 -65°", "relative_energy_kj_per_mol": 1.47}
{"conformer": "3", "shape": "C1-C2-C3-C4 -123°; C7-C9-S10-C11 -66°", "relative_energy_kj_per_mol": 2.15}
{"conformer": "4", "shape": "C1-C2-C3-C4 145°; C7-C9-S10-C11 39°", "relative_energy_kj_per_mol": 15.96}
{"conformer": "5", "shape": "C1-C2-C3-C4 0°; C7-C9-S10-C11 41°", "relative_energy_kj_per_mol": 17.69}

**C=C[C@@H]1C(=O)NC(=O)[C@@H]1c1ccc(OC)cc1**

{"conformer": "1", "shape": "C1-C2-C3-C4 -118°; C7-C9-C10-C11 146°; C12-C13-O14-C15 180°", "relative_energy_kj_per_mol": 0.00}
{"conformer": "2", "shape": "C1-C2-C3-C4 -118°; C7-C9-C10-C11 140°; C12-C13-O14-C15 0°", "relative_energy_kj_per_mol": 0.03}
{"conformer": "3", "shape": "C1-C2-C3-C4 -5°; C7-C9-C10-C11 -34°; C12-C13-O14-C15 1°", "relative_energy_kj_per_mol": 0.24}
{"conformer": "4", "shape": "C1-C2-C3-C4 -6°; C7-C9-C10-C11 145°; C12-C13-O14-C15 0°", "relative_energy_kj_per_mol": 0.49}
{"conformer": "5", "shape": "C1-C2-C3-C4 -114°; C7-C9-C10-C11 156°; C12-C13-O14-C15 1°", "relative_energy_kj_per_mol": 1.68}

**C=CC[C@@H]1C(=O)NC(=O)[C@@H]1B(O)O**

{"conformer": "1", "shape": "C1-C2-C3-C4 -104°; C2-C3-C4-C5 63°; C8-C10-B11-O12 -163°; C10-B11-O12-H22 -176°; C10-B11-O13-H23 -3°; hydrogen bond O13-H···O9 1.92 Å", "relative_energy_kj_per_mol": 0.00}
{"conformer": "2", "shape": "C1-C2-C3-C4 -127°; C2-C3-C4-C5 179°; C8-C10-B11-O12 1°; C10-B11-O12-H22 4°; C10-B11-O13-H23 -177°; hydrogen bond O12-H···O9 1.99 Å", "relative_energy_kj_per_mol": 14.98}
{"conformer": "3", "shape": "C1-C2-C3-C4 -124°; C2-C3-C4-C5 -179°; C8-C10-B11-O12 -65°; C10-B11-O12-H22 175°; C10-B11-O13-H23 -177°", "relative_energy_kj_per_mol": 30.45}
{"conformer": "4", "shape": "C1-C2-C3-C4 124°; C2-C3-C4-C5 -79°; C8-C10-B11-O12 -71°; C10-B11-O12-H22 176°; C10-B11-O13-H23 -3°", "relative_energy_kj_per_mol": 32.30}

**C=CC[C@@H]1C(=O)NC(=O)[C@H]1B(O)O**

{"conformer": "1", "shape": "C1-C2-C3-C4 113°; C2-C3-C4-C5 59°; C8-C10-B11-O12 153°; C10-B11-O12-H22 179°; C10-B11-O13-H23 4°; hydrogen bond O13-H···O9 2.00 Å", "relative_energy_kj_per_mol": 0.00}
{"conformer": "2", "shape": "C1-C2-C3-C4 123°; C2-C3-C4-C5 -174°; C8-C10-B11-O12 -31°; C10-B11-O12-H22 5°; C10-B11-O13-H23 178°; hydrogen bond O12-H···O9 2.00 Å", "relative_energy_kj_per_mol": 6.87}
{"conformer": "3", "shape": "C1-C2-C3-C4 -118°; C2-C3-C4-C5 -69°; C8-C10-B11-O12 -27°; C10-B11-O12-H22 4°; C10-B11-O13-H23 179°; hydrogen bond O12-H···O9 2.00 Å", "relative_energy_kj_per_mol": 7.05}
{"conformer": "4", "shape": "C1-C2-C3-C4 100°; C2-C3-C4-C5 -180°; C8-C10-B11-O12 155°; C10-B11-O12-H22 2°; C10-B11-O13-H23 3°; hydrogen bond O13-H···O9 2.00 Å", "relative_energy_kj_per_mol": 13.43}